Vibrations of O=C1N[C@H](O)[C@@H]1[C@@H]1CO1, C5H7NO3 (computed, isolated molecules, harmonic)

Harmonic vibrations (cm^-1): 89, 112, 162, 238, 327, 347, 420, 503, 534, 626, 670, 676, 765, 812, 839, 908, 936, 963, 1024, 1091, 1110, 1152, 1175, 1185, 1188, 1210, 1281, 1298, 1338, 1357, 1399, 1448, 1491, 1531, 1862, 3089, 3108, 3128, 3146, 3229, 3619, 3687
Zero-point energy: 329.4 kJ/mol
Entropy at 298.15 K (vibrations below 60 cm^-1 counted as 60): 366.6 J/(mol K)
Rotational constants (GHz): 2.620, 1.547, 1.132